# Heats of reaction, computed (gas phase, 298.15 K, machine-learned potential, ±0.7 kcal/mol)

reaction: type | heat of reaction (kcal/mol)
CCC1(Cl)CCC(C(C)(C)C)C1 + Cl ⇌ CCC1CCC(C(C)(C)C)C1 + ClCl: reverse of the chlorination of a saturated carbon | 34.6